Electron affinities of radicals, computed (gas phase, 298.15 K, ±0.02 eV):

radical	anion	electron affinity (eV)
[NH]c1ccc(C#CCC2CCC2)cc1	[NH-]c1ccc(C#CCC2CCC2)cc1	1.888
[CH2]S(=O)C(Cl)Cl	[CH2-]S(=O)C(Cl)Cl	2.311
CS(=O)[C](Cl)Cl	CS(=O)[C-](Cl)Cl	2.323
NC(=O)[CH]C(S)=NO	NC(=O)[CH-]C(S)=NO	2.510
NC(=O)CC(S)=N[O]	NC(=O)CC(S)=N[O-]	2.581
NC(=O)CC([S])=NO	NC(=O)CC([S-])=NO	3.364
[NH]C(=O)CC(S)=NO	[NH-]C(=O)CC(S)=NO	3.422